Tautomers (calculated, gas phase, 298.15 K, ±0.016 eV):

tautomer A	tautomer B	ΔH (A to B) (eV)	ΔG (A to B) (eV)
CC(O)=C[SiH2]CCF	CC(=O)C[SiH2]CCF	-0.399	-0.430
C=C(O)C[SiH2]CCF	CC(=O)C[SiH2]CCF	-0.578	-0.592